Geometry, computed (gas phase, Å, at the energy minimum):

**C[P@](CN)[C@](C)(CF)[C@@]1(N)C[C@@H](NS(=O)(=O)c2csnn2)C1, C11H21FN5O2PS2**

Rotational constants (GHz): 0.413, 0.113, 0.103

43
C11H21FN5O2PS2
H -0.684 -1.808 0.518
C 3.987 -0.276 -0.526
H -1.325 2.674 0.175
H 4.979 -0.116 -0.105
O -5.163 1.790 1.148
N -4.172 -0.175 -1.136
F 1.956 -2.440 -1.472
C 1.147 -0.748 0.027
H 0.771 -2.782 0.651
H 3.724 0.594 -1.124
N 1.275 1.612 -0.658
S -4.040 2.100 0.335
H 4.009 -1.158 -1.164
N 2.825 -2.397 2.787
C -4.330 1.729 -2.417
O -3.734 3.431 -0.072
N -4.281 -0.717 -2.295
S -4.430 0.449 -3.506
H -4.364 2.773 -2.677
H 2.990 -2.896 0.759
C 1.270 -1.227 -1.412
C 0.416 0.614 -0.013
H -0.557 0.314 1.950
H 3.162 -3.291 3.121
C -0.243 1.129 1.300
C -0.986 0.670 -0.676
H 0.737 2.428 -0.920
C 3.340 -2.127 1.445
H 4.436 -2.111 1.383
H 1.803 -0.511 -2.031
H -2.936 0.579 1.476
H -1.023 1.031 -1.704
H 0.314 1.861 1.879
C -4.196 1.187 -1.169
H 0.414 -1.614 1.900
C -1.427 1.629 0.456
N -2.736 1.485 1.071
H 3.161 -1.692 3.431
P 2.808 -0.450 0.875
C 0.363 -1.790 0.828
H 1.978 1.931 0.001
H -1.517 -0.278 -0.607
H 0.279 -1.406 -1.834

**C[P@](CN)[C@@](C)(CF)[C@@]1(N)C[C@H](NS(=O)(=O)c2csnn2)C1, C11H21FN5O2PS2**

Rotational constants (GHz): 0.594, 0.088, 0.084

43
C11H21FN5O2PS2
C -0.327 1.739 -0.399
N 3.360 -5.247 1.419
C 0.896 -1.332 0.913
S 2.549 -6.681 1.784
H 1.497 -0.343 -0.926
C 1.165 -5.876 2.305
H 1.927 -1.603 1.117
O -0.955 -3.923 2.933
H -2.570 4.275 -1.250
C -1.241 2.549 0.517
C -0.324 0.292 0.167
P -1.087 1.659 -2.124
C 0.408 0.011 1.508
N 2.636 -4.220 1.683
H -2.296 2.324 0.358
N -2.563 4.081 -2.241
H 1.166 2.042 -3.077
C 1.406 -4.538 2.176
H -2.170 -0.200 -0.581
H 0.267 -6.347 2.667
H 0.026 1.322 -4.223
C 1.064 2.373 -0.368
H -0.929 -2.328 1.007
C 0.597 -0.770 -0.492
N 0.054 -2.487 1.208
N -1.656 -0.316 0.286
H 0.768 0.313 -2.989
H 0.122 -1.443 -1.203
S 0.269 -3.264 2.613
H -1.256 3.414 -3.715
H 1.811 1.727 -0.822
C 0.370 1.305 -3.189
F -1.082 3.917 0.309
H -0.982 2.361 1.562
H -0.203 -0.045 2.407
C -1.317 3.436 -2.624
H -2.191 0.126 1.023
O 0.938 -2.428 3.554
H 1.373 2.581 0.657
H 1.249 0.679 1.677
H -3.355 3.488 -2.450
H 1.071 3.323 -0.900
H -0.485 4.050 -2.279